## Bond dissociation enthalpy by substituent (calculated, gas phase, 298.15 K, from a machine-learned potential, ±0.6 kcal/mol)

substituent: molecule; product; bond dissociation enthalpy (kcal/mol)
ethynyl: C#CCNC(=O)NCC(C)(C)C; C#C[CH2] + CC(C)(C)CNC([NH])=O; 76.6
methylthio: CSCNC(=O)NCC(C)(C)C; [CH2]SC + CC(C)(C)CNC([NH])=O; 83.9
formyl: CC(C)(C)CNC(=O)NCC=O; CC(C)(C)CNC([NH])=O + [CH2]C=O; 84.0
mercapto: CC(C)(C)CNC(=O)NCS; CC(C)(C)CNC([NH])=O + [CH2]S; 85.6
acetyl: CC(=O)CNC(=O)NCC(C)(C)C; [CH2]C(C)=O + CC(C)(C)CNC([NH])=O; 85.9
carboxy: CC(C)(C)CNC(=O)NCC(=O)O; CC(C)(C)CNC([NH])=O + [CH2]C(=O)O; 86.3
methoxycarbonyl: COC(=O)CNC(=O)NCC(C)(C)C; [CH2]C(=O)OC + CC(C)(C)CNC([NH])=O; 86.7
amino: CC(C)(C)CNC(=O)NCN; CC(C)(C)CNC([NH])=O + [CH2]N; 86.8
H: CNC(=O)NCC(C)(C)C; [CH3] + CC(C)(C)CNC([NH])=O; 88.4
carbamoyl: CC(C)(C)CNC(=O)NCC(N)=O; CC(C)(C)CNC([NH])=O + [CH2]C(N)=O; 89.0
chloro: CC(C)(C)CNC(=O)NCCl; CC(C)(C)CNC([NH])=O + [CH2]Cl; 90.2
trifluoromethyl: CC(C)(C)CNC(=O)NCC(F)(F)F; CC(C)(C)CNC([NH])=O + [CH2]C(F)(F)F; 91.7
bromo: CC(C)(C)CNC(=O)NCBr; CC(C)(C)CNC([NH])=O + [CH2]Br; 91.7
aminomethyl: CC(C)(C)CNC(=O)NCCN; CC(C)(C)CNC([NH])=O + [CH2]CN; 92.1
hydroxymethyl: CC(C)(C)CNC(=O)NCCO; CC(C)(C)CNC([NH])=O + [CH2]CO; 92.4
benzyl: CC(C)(C)CNC(=O)NCCc1ccccc1; CC(C)(C)CNC([NH])=O + [CH2]Cc1ccccc1; 92.6
hydroxy: CC(C)(C)CNC(=O)NCO; CC(C)(C)CNC([NH])=O + [CH2]O; 93.6
acetoxy: CC(=O)OCNC(=O)NCC(C)(C)C; [CH2]OC(C)=O + CC(C)(C)CNC([NH])=O; 94.7
methylsulfonyl: CC(C)(C)CNC(=O)NCS(C)(=O)=O; CC(C)(C)CNC([NH])=O + [CH2]S(C)(=O)=O; 95.2
fluoro: CC(C)(C)CNC(=O)NCF; CC(C)(C)CNC([NH])=O + [CH2]F; 96.3